## Enthalpies of isomers (calculated, gas phase, 298.15 K, from a machine-learned potential, ±1.7 kJ/mol)

### C7H8BrNOS

{"isomer": "O=CN(CBr)Cc1cccs1", "relative_enthalpy_kj_per_mol": 36}
{"isomer": "O=C(Cc1cccs1)NCBr", "relative_enthalpy_kj_per_mol": 0}

### C17H25NO2S2

{"isomer": "OCC[C@H]1C[C@@H]2SCNC[C@H](COc3ccccc3)[C@H]2CS1", "relative_enthalpy_kj_per_mol": 18}
{"isomer": "OCC[C@H]1C[C@H]2SCNC[C@@H](COc3ccccc3)[C@@H]2CS1", "relative_enthalpy_kj_per_mol": 16}
{"isomer": "OCC[C@H]1C[C@H]2SCNC[C@H](COc3ccccc3)[C@H]2CS1", "relative_enthalpy_kj_per_mol": 13}
{"isomer": "OCC[C@H]1C[C@H]2SCNC[C@H](COc3ccccc3)[C@@H]2CS1", "relative_enthalpy_kj_per_mol": 0}